## Geometry and vibrations (computed, gas phase, Å, at the energy minimum)

### CC(=O)[C@H](CO)CC(=O)O, C6H10O4

Harmonic vibrations (cm^-1): 60, 67, 96, 138, 147, 197, 227, 270, 311, 365, 454, 484, 543, 574, 628, 668, 683, 734, 762, 889, 900, 937, 987, 1006, 1067, 1094, 1148, 1192, 1199, 1237, 1248, 1302, 1331, 1368, 1394, 1410, 1443, 1468, 1478, 1482, 1488, 1519, 1769, 1795, 3005, 3022, 3047, 3056, 3092, 3122, 3133, 3165, 3682, 3769
Zero-point energy: 4.441 eV
Entropy at 298.15 K (vibrations below 60 cm^-1 counted as 60): 424.9 J/(mol K)
Rotational constants (GHz): 1.939, 1.073, 0.882

20
C6H10O4
H 0.0908 -1.6856 1.5673
H 1.4889 0.1968 1.1177
C -0.2293 2.4058 0.7627
O 0.2758 0.7749 -1.9264
H 1.1353 -2.0774 0.2111
H -1.0314 2.9138 1.2883
H 0.7337 2.6583 1.2057
H -0.2135 2.7248 -0.2796
C 0.6898 0.0203 0.3892
C -0.4671 0.9226 0.7943
C 0.2993 -1.4487 0.5273
O -1.5313 0.4444 1.1225
H -2.3133 -3.0774 -0.2663
H -0.3150 0.0118 -2.0010
H 1.9197 -0.3502 -1.3408
H 1.8654 1.3376 -0.8453
C -0.8892 -1.8813 -0.2856
C 1.2581 0.4429 -0.9756
O -1.1752 -1.4938 -1.3952
O -1.5915 -2.8396 0.3296

### O=[N+]([O-])c1ccc([C@H](O)c2ccccc2)cc1, C13H11NO3

Harmonic vibrations (cm^-1): 16, 28, 41, 55, 104, 169, 182, 234, 270, 284, 294, 350, 374, 409, 416, 472, 498, 529, 560, 624, 628, 638, 678, 709, 714, 756, 774, 825, 846, 853, 862, 876, 893, 938, 987, 991, 1003, 1010, 1018, 1035, 1047, 1078, 1106, 1125, 1134, 1174, 1195, 1197, 1204, 1227, 1236, 1298, 1331, 1345, 1354, 1380, 1386, 1411, 1441, 1490, 1530, 1535, 1584, 1635, 1649, 1653, 1656, 3001, 3169, 3181, 3183, 3190, 3199, 3209, 3224, 3235, 3237, 3841
Zero-point energy: 5.890 eV
Entropy at 298.15 K (vibrations below 60 cm^-1 counted as 60): 499.2 J/(mol K)
Rotational constants (GHz): 1.046, 0.230, 0.213

28
C13H11NO3
H 2.0557 2.5056 0.4208
H 0.7848 4.6224 0.2755
C -0.2308 -2.7010 -1.8353
H -1.4813 0.4582 1.6819
C -0.9902 1.3729 1.3772
O 1.0172 -0.5584 2.4108
C 1.0005 2.5217 0.6640
H 0.0557 -2.4356 1.5118
C 0.3683 1.3469 1.0569
H 1.1942 0.1168 3.0692
O -1.1513 -4.7099 -2.4916
C 0.7376 -0.6055 -1.2529
N -0.7023 -3.6355 -2.8635
H -2.7536 2.5759 1.5521
H 1.1432 0.3556 -1.5404
H -1.6221 4.6592 0.8437
C -1.0652 3.7351 0.9032
C 1.1370 0.0471 1.1332
H -0.7472 -4.0240 -0.2426
C 0.1169 -2.1748 0.4672
C 0.2856 3.7146 0.5830
H 0.3567 -1.2384 -3.2812
C 0.2990 -1.4811 -2.2322
H 2.1907 0.2616 0.9217
C 0.6505 -0.9435 0.0994
C -0.3301 -3.0645 -0.5040
O -0.6179 -3.2833 -4.0313
C -1.7018 2.5618 1.3036